Conformers (calculated, isolated molecules, atoms numbered as in the SMILES, hydrogens last, ±0.004 eV):

**CN1N[C@@H]2C[C@@](O)(F)NCCC[C@@H]2[C@]1(O)C#N**

{"conformer": "1", "shape": "C5-C6-O7-H25 61°; C13-C14-O15-H34 -172°", "delta_e_ev": 0.000}
{"conformer": "2", "shape": "C5-C6-O7-H25 -80°; C13-C14-O15-H34 -173°", "delta_e_ev": 0.026}
{"conformer": "3", "shape": "C5-C6-O7-H25 51°; C13-C14-O15-H34 -172°", "delta_e_ev": 0.057}
{"conformer": "4", "shape": "C5-C6-O7-H25 59°; C13-C14-O15-H34 59°", "delta_e_ev": 0.108}
{"conformer": "5", "shape": "C5-C6-O7-H25 17°; C13-C14-O15-H34 157°", "delta_e_ev": 0.169}

**CN1N[C@@H]2C[C@@](O)(F)NCCC[C@H]2[C@]1(O)C#N**

{"conformer": "1", "shape": "C5-C6-O7-H25 -169°; C13-C14-O15-H34 164°", "delta_e_ev": 0.000}
{"conformer": "2", "shape": "C5-C6-O7-H25 -170°; C13-C14-O15-H34 70°", "delta_e_ev": 0.085}
{"conformer": "3", "shape": "C5-C6-O7-H25 -63°; C13-C14-O15-H34 164°", "delta_e_ev": 0.088}

**CC#CCC=[N+]=[N-]**

{"conformer": "1", "shape": "C3-C4-C5-N6 -1°", "delta_e_ev": 0.000}
{"conformer": "2", "shape": "C3-C4-C5-N6 -112°", "delta_e_ev": 0.015}

**O=S(=O)(Nc1nnns1)C1CCCCC1**

{"conformer": "1", "shape": "O1-S2-N4-C5 24°; S2-N4-C5-N6 167°; O1-S2-C10-C11 70°; S2 on C10 equatorial", "delta_e_ev": 0.000}
{"conformer": "2", "shape": "O1-S2-N4-C5 -41°; S2-N4-C5-N6 -158°; O1-S2-C10-C11 -60°; S2 on C10 axial", "delta_e_ev": 0.072}
{"conformer": "3", "shape": "O1-S2-N4-C5 -25°; S2-N4-C5-N6 -167°; O1-S2-C10-C11 -76°; S2 on C10 axial", "delta_e_ev": 0.073}
{"conformer": "4", "shape": "O1-S2-N4-C5 39°; S2-N4-C5-N6 32°; O1-S2-C10-C11 -176°; S2 on C10 equatorial", "delta_e_ev": 0.120}

**O=C(O)Cc1cc(-c2ccncc2)no1**

{"conformer": "1", "shape": "O1-C2-O3-H16 0°; O1-C2-C4-C5 -6°; C2-C4-C5-C6 5°; C6-C7-C8-C9 11°", "delta_e_ev": 0.000}
{"conformer": "2", "shape": "O1-C2-O3-H16 178°; O1-C2-C4-C5 -139°; C2-C4-C5-C6 110°; C6-C7-C8-C9 168°", "delta_e_ev": 0.162}
{"conformer": "3", "shape": "O1-C2-O3-H16 180°; O1-C2-C4-C5 -2°; C2-C4-C5-C6 1°; C6-C7-C8-C9 177°", "delta_e_ev": 0.232}

**NC[C@H]1C=C[C@@H](C(F)F)C=C1**

{"conformer": "1", "shape": "H12-N1-C2-C3 58°; N1-C2-C3-C4 -62°; C5-C6-C7-F8 67°", "delta_e_ev": 0.000}
{"conformer": "2", "shape": "H12-N1-C2-C3 -77°; N1-C2-C3-C4 60°; C5-C6-C7-F8 -176°", "delta_e_ev": 0.022}
{"conformer": "3", "shape": "H12-N1-C2-C3 -72°; N1-C2-C3-C4 171°; C5-C6-C7-F8 -59°", "delta_e_ev": 0.025}
{"conformer": "4", "shape": "H12-N1-C2-C3 -169°; N1-C2-C3-C4 64°; C5-C6-C7-F8 -174°", "delta_e_ev": 0.070}
{"conformer": "5", "shape": "H12-N1-C2-C3 -49°; N1-C2-C3-C4 -54°; C5-C6-C7-F8 70°", "delta_e_ev": 0.071}